**Bond lengths and angles (calculated, isolated molecules, atoms numbered as in the SMILES, hydrogens last)**

CC(=O)N[C@@H](O)c1nncc2[nH]ccc12:

bond: length (Å)
C1-C2: 1.504
C2=O3: 1.229
C2-N4: 1.348
N4-C5: 1.439
C5-O6: 1.406
C5-C7: 1.508
C7:N8: 1.320
N8:N9: 1.350
N9:C10: 1.321
C10:C11: 1.396
C11:N12: 1.365
N12:C13: 1.378
C13:C14: 1.367
C14:C15: 1.427
C15:C7: 1.404
C15:C11: 1.399

angle: value (degrees)
C1-C2-O3: 122.0
C1-C2-N4: 116.7
O3-C2-N4: 121.3
C2-N4-C5: 119.3
N4-C5-O6: 112.4
N4-C5-C7: 109.8
O6-C5-C7: 108.0
C5-C7-N8: 116.9
C5-C7-C15: 120.9
N8-C7-C15: 122.2
C7-N8-N9: 121.5
N8-N9-C10: 119.8
N9-C10-C11: 121.2
C10-C11-N12: 132.5

CC(=O)N[C@@H](O)c1nonc1C(F)(F)F:

bond: length (Å)
C1-C2: 1.503
C2=O3: 1.223
C2-N4: 1.359
N4-C5: 1.440
C5-O6: 1.402
C5-C7: 1.494
C7:N8: 1.300
N8:O9: 1.367
O9:N10: 1.359
N10:C11: 1.300
C11-C12: 1.501
C12-F13: 1.335
C12-F14: 1.327
C12-F15: 1.326
C11:C7: 1.422

angle: value (degrees)
C1-C2-O3: 122.7
C1-C2-N4: 116.7
O3-C2-N4: 120.5
C2-N4-C5: 117.6
N4-C5-O6: 113.3
N4-C5-C7: 109.8
O6-C5-C7: 106.4
C5-C7-N8: 122.9
C5-C7-C11: 129.2
N8-C7-C11: 107.9
C7-N8-O9: 106.2
N8-O9-N10: 111.1
O9-N10-C11: 105.6
N10-C11-C12: 121.4